**Bonds broken and formed (calculated, gas phase, 298.15 K, bond dissociation enthalpies in kJ/mol, ±2 kJ/mol)**

carbamoylcyclohexane (NC(=O)C1CCCCC1) + hydrogen ([H][H]) → formamide (NC=O) + cyclohexane (C1CCCCC1): ΔH -9.9 kJ/mol
  broken: C-C in carbamoylcyclohexane (NC(=O)C1CCCCC1) 361.4, H-H in hydrogen ([H][H]) 435.4
  formed: C-H in formamide (NC=O) 392.6, C-H in cyclohexane (C1CCCCC1) 414.1

NC1CCC(Br)CC1 + hydrogen ([H][H]) → bromocyclohexane (BrC1CCCCC1) + ammonia (N): ΔH -65.3 kJ/mol
  broken: C-N in NC1CCC(Br)CC1 363.5, H-H in hydrogen ([H][H]) 435.4
  formed: C-H in bromocyclohexane (BrC1CCCCC1) 415.6, N-H in ammonia (N) 448.6

aminocyclohexane (NC1CCCCC1) + chlorine (ClCl) → NC1(Cl)CCCCC1 + hydrogen chloride (Cl): ΔH -159.1 kJ/mol
  broken: C-H in aminocyclohexane (NC1CCCCC1) 381.4, Cl-Cl in chlorine (ClCl) 242.0
  formed: C-Cl in NC1(Cl)CCCCC1 351.4, H-Cl in hydrogen chloride (Cl) 431.1